Computed bond dissociation enthalpy by substituent (gas phase, 298.15 K, ±0.5 kcal/mol):

substituent: molecule; product; bond dissociation enthalpy (kcal/mol)
amino: NCNC(=O)C(N)C=O; NCNC(=O)[CH]C=O + [NH2]; 79.4
mercapto: NC(C=O)C(=O)NCS; [NH2] + O=C[CH]C(=O)NCS; 79.4
hydroxy: NC(C=O)C(=O)NCO; [NH2] + O=C[CH]C(=O)NCO; 79.4
methyl: CCNC(=O)C(N)C=O; CCNC(=O)[CH]C=O + [NH2]; 79.5
4-methylphenyl: Cc1ccc(CNC(=O)C(N)C=O)cc1; Cc1ccc(CNC(=O)[CH]C=O)cc1 + [NH2]; 79.6
chloro: NC(C=O)C(=O)NCCl; [NH2] + O=C[CH]C(=O)NCCl; 79.7
formyl: NC(C=O)C(=O)NCC=O; [NH2] + O=C[CH]C(=O)NCC=O; 79.8
vinyl: C=CCNC(=O)C(N)C=O; C=CCNC(=O)[CH]C=O + [NH2]; 79.8
methoxycarbonyl: COC(=O)CNC(=O)C(N)C=O; COC(=O)CNC(=O)[CH]C=O + [NH2]; 79.8
methylthio: CSCNC(=O)C(N)C=O; CSCNC(=O)[CH]C=O + [NH2]; 79.8
aminomethyl: NCCNC(=O)C(N)C=O; NCCNC(=O)[CH]C=O + [NH2]; 79.9
methoxy: COCNC(=O)C(N)C=O; COCNC(=O)[CH]C=O + [NH2]; 81.9